Computed heats of reaction (isolated molecules, 298.15 K, ±0.6 kcal/mol):

reaction: ΔH (kcal/mol), Gibbs energy of reaction (kcal/mol), log10 K
- C#CN1CCC(SC)C1 + ClCl → C#CN1CC(Cl)C(SC)C1 + Cl: -30.0, -29.5, 21.6